Calculated positions (Å), a molecule relaxed and distorted. Atoms in the order of the SMILES, hydrogens last

# NC(=O)[C@@H]1C(=O)N[C@H]1Br

Relaxed:
atom x y z
N1 0.933 -1.708 -1.148
C2 1.070 -0.396 -0.838
O3 1.719 0.402 -1.481
C4 0.354 -0.011 0.441
C5 -1.131 -0.413 0.496
O6 -1.733 -1.450 0.447
N7 -1.506 0.904 0.546
C8 -0.165 1.434 0.517
Br9 0.341 2.404 2.125
H10 0.199 -2.245 -0.717
H11 1.317 -2.021 -2.022
H12 0.924 -0.329 1.311
H13 -2.402 1.353 0.637
H14 0.081 2.078 -0.317

976 meV higher:
atom x y z
N1 0.968 -1.686 -1.140
C2 1.021 -0.394 -0.873
O3 1.655 0.409 -1.528
C4 0.320 -0.061 0.472
C5 -1.121 -0.373 0.528
O6 -1.708 -1.521 0.423
N7 -1.468 0.889 0.470
C8 -0.203 1.402 0.470
Br9 0.362 2.468 2.173
H10 0.162 -2.233 -0.697
H11 1.305 -2.007 -1.988
H12 0.900 -0.430 1.260
H13 -2.375 1.393 0.619
H14 -0.010 2.119 -0.338